Enthalpies of homolysis of CCC1C=C(OC)C1, computed (isolated molecules, 298.15 K, machine-learned potential, ±0.5 kcal/mol):

bond	radicals formed	enthalpy of homolysis (kcal/mol)
C-C	methyl radical, [CH3] + [CH2]C1C=C(OC)C1	89.1
C-C	ethyl radical, [CH2]C + COC1=C[CH]C1	83.1
C-O	CCC1C=[C]C1 + methoxy radical, C[O]	105.6
C-O	CCC1C=C([O])C1 + methyl radical, [CH3]	58.5
C-H	[CH2]CC1C=C(OC)C1 + hydrogen atom, [H]	101.4
C-H	C[CH]C1C=C(OC)C1 + hydrogen atom, [H]	98.5
C-H	CC[C]1C=C(OC)C1 + hydrogen atom, [H]	93.1
C-H	CCC1[C]=C(OC)C1 + hydrogen atom, [H]	113.8
C-H	[CH2]OC1=CC(CC)C1 + hydrogen atom, [H]	98.6
C-H	CCC1[CH]C(OC)=C1 + hydrogen atom, [H]	92.9